Enthalpies of homolysis, calculated (gas phase, 298.15 K, some bonds left out, from a machine-learned potential, ±2 kJ/mol)

CCOC1CC2CCCCC2(S(=O)(=O)Nc2ccncc2)C1:

bond,radicals formed,enthalpy of homolysis (kJ/mol)
C-H,CCOC1CC2CCCCC2(S(=O)(=O)Nc2[c]cncc2)C1 + [H],475.8
C-H,CCOC1CC2CCCCC2(S(=O)(=O)Nc2c[c]ncc2)C1 + [H],449.2
C-N,CCOC1CC2CCCCC2(S([NH])(=O)=O)C1 + [c]1ccncc1,435.0
C-H,[CH2]COC1CC2CCCCC2(S(=O)(=O)Nc2ccncc2)C1 + [H],429.1
C-H,CCOC1CC2C[CH]CCC2(S(=O)(=O)Nc2ccncc2)C1 + [H],417.4
C-H,CCOC1[CH]C2CCCCC2(S(=O)(=O)Nc2ccncc2)C1 + [H],417.3
C-H,CCOC1CC2[CH]CCCC2(S(=O)(=O)Nc2ccncc2)C1 + [H],415.1
C-H,CCOC1CC2CC[CH]CC2(S(=O)(=O)Nc2ccncc2)C1 + [H],414.6
C-H,CCOC1CC2CCC[CH]C2(S(=O)(=O)Nc2ccncc2)C1 + [H],408.2
C-H,CCOC1[CH]C2(S(=O)(=O)Nc3ccncc3)CCCCC2C1 + [H],403.0
C-H,CCO[C]1CC2CCCCC2(S(=O)(=O)Nc2ccncc2)C1 + [H],398.6
C-H,C[CH]OC1CC2CCCCC2(S(=O)(=O)Nc2ccncc2)C1 + [H],397.6
N-H,CCOC1CC2CCCCC2(S(=O)(=O)[N]c2ccncc2)C1 + [H],392.4
C-H,CCOC1C[C]2CCCCC2(S(=O)(=O)Nc2ccncc2)C1 + [H],375.4
C-C,[CH3] + [CH2]OC1CC2CCCCC2(S(=O)(=O)Nc2ccncc2)C1,364.9
C-O,[CH2]C + [O]C1CC2CCCCC2(S(=O)(=O)Nc2ccncc2)C1,359.0
C-O,CC[O] + O=S(=O)(Nc1ccncc1)C12C[CH]CC1CCCC2,356.8
C-S,CCOC1C[C]2CCCCC2C1 + O=[S](=O)Nc1ccncc1,305.8
N-S,CCOC1CC2CCCCC2([S](=O)=O)C1 + [NH]c1ccncc1,261.7

CCC(O)CC(=O)CSC:

bond,radicals formed,enthalpy of homolysis (kJ/mol)
O-H,CCC([O])CC(=O)CSC + [H],452.6
C-H,[CH2]CC(O)CC(=O)CSC + [H],425.1
C-H,C[CH]C(O)CC(=O)CSC + [H],418.6
C-O,CC[CH]CC(=O)CSC + [OH],412.1
C-H,[CH2]SCC(=O)CC(O)CC + [H],406.1
C-H,CC[C](O)CC(=O)CSC + [H],393.2
C-H,CCC(O)[CH]C(=O)CSC + [H],392.9
C-C,[CH3] + [CH2]C(O)CC(=O)CSC,380.0
C-H,CCC(O)CC(=O)[CH]SC + [H],369.7
C-C,[CH2]C(O)CC + CSC[C]=O,367.7
C-C,[CH2]C + CSCC(=O)C[CH]O,360.8
C-C,CC[CH]O + [CH2]C(=O)CSC,350.5
C-C,CCC(O)C[C]=O + [CH2]SC,325.5
C-S,CCC(O)CC(=O)C[S] + [CH3],316.2
C-S,[CH2]C(=O)CC(O)CC + C[S],283.8

CP(C)C1([N+](=O)[O-])CCCC(N)N1:

bond,radicals formed,enthalpy of homolysis (kJ/mol)
N-H,CP(C)C1([N+](=O)[O-])CCCC([NH])N1 + [H],427.4
C-H,CP(C)C1([N+](=O)[O-])CC[CH]C(N)N1 + [H],422.7
N-H,CP(C)C1([N+](=O)[O-])CCCC(N)[N]1 + [H],421.2
C-H,CP(C)C1([N+](=O)[O-])[CH]CCC(N)N1 + [H],418.7
C-H,CP(C)C1([N+](=O)[O-])C[CH]CC(N)N1 + [H],416.9
C-H,[CH2]P(C)C1([N+](=O)[O-])CCCC(N)N1 + [H],411.4
C-H,CP(C)C1([N+](=O)[O-])CCC[C](N)N1 + [H],387.8
C-N,CP(C)C1([N+](=O)[O-])CCC[CH]N1 + [NH2],355.7
C-P,[CH3] + C[P]C1([N+](=O)[O-])CCCC(N)N1,315.9

NCC1CC(Cl)C(=O)O1:

bond,radicals formed,enthalpy of homolysis (kJ/mol)
N-H,[NH]CC1CC(Cl)C(=O)O1 + [H],425.0
C-H,NCC1[CH]C(Cl)C(=O)O1 + [H],417.4
C-H,NC[C]1CC(Cl)C(=O)O1 + [H],412.0
C-H,N[CH]C1CC(Cl)C(=O)O1 + [H],387.5
C-H,NCC1C[C](Cl)C(=O)O1 + [H],378.6
C-N,[NH2] + [CH2]C1CC(Cl)C(=O)O1,369.4
C-C,[CH2]N + O=C1O[CH]CC1Cl,355.8
C-Cl,NCC1C[CH]C(=O)O1 + [Cl],317.0

Cc1cccc(C(=O)OCS)c1:

bond,radicals formed,enthalpy of homolysis (kJ/mol)
C-H,Cc1cc[c]c(C(=O)OCS)c1 + [H],477.2
C-H,Cc1[c]c(C(=O)OCS)ccc1 + [H],475.5
C-H,Cc1c[c]cc(C(=O)OCS)c1 + [H],472.3
C-H,Cc1[c]ccc(C(=O)OCS)c1 + [H],471.3
C-C,Cc1c[c]ccc1 + O=[C]OCS,454.1
C-C,[CH3] + O=C(OCS)c1c[c]ccc1,434.0
C-O,Cc1cccc([C]=O)c1 + [O]CS,417.1
C-H,Cc1cccc(C(=O)O[CH]S)c1 + [H],406.8
C-H,[CH2]c1cccc(C(=O)OCS)c1 + [H],376.6
S-H,Cc1cccc(C(=O)OC[S])c1 + [H],367.6
C-O,Cc1cccc(C([O])=O)c1 + [CH2]S,347.3
C-S,[CH2]OC(=O)c1cccc(C)c1 + [SH],311.0

CC(C)CNC(=O)OCCO:

bond,radicals formed,enthalpy of homolysis (kJ/mol)
N-H,CC(C)C[N]C(=O)OCCO + [H],451.9
O-H,CC(C)CNC(=O)OCC[O] + [H],448.2
C-N,CC(C)C[NH] + O=[C]OCCO,429.7
C-H,[CH2]C(C)CNC(=O)OCCO + [H],424.5
C-O,CC(C)CN[C]=O + [O]CCO,418.0
C-H,CC(C)CNC(=O)O[CH]CO + [H],415.6
C-N,[CH2]C(C)C + [NH]C(=O)OCCO,410.1
C-H,C[C](C)CNC(=O)OCCO + [H],406.2
C-O,[CH2]COC(=O)NCC(C)C + [OH],403.4
C-H,CC(C)[CH]NC(=O)OCCO + [H],395.0
C-H,CC(C)CNC(=O)OC[CH]O + [H],381.6
C-O,CC(C)CNC([O])=O + [CH2]CO,379.5
C-C,[CH3] + C[CH]CNC(=O)OCCO,371.8
C-C,[CH2]OC(=O)NCC(C)C + [CH2]O,367.1
C-C,C[CH]C + [CH2]NC(=O)OCCO,346.1